**Reaction enthalpies from bond strengths (computed, gas phase, 298.15 K, bond dissociation enthalpies in kcal/mol, ±0.6 kcal/mol)**

CC(=O)Oc1cccc(C(=O)CCN)c1 + F (hydrogen fluoride) -> CC(=O)Oc1cccc(C(=O)CF)c1 + CN (methylamine): ΔH 19.2 kcal/mol
  broken: C-C in CC(=O)Oc1cccc(C(=O)CCN)c1 78.1, F-H in F (hydrogen fluoride) 136.3
  formed: C-F in CC(=O)Oc1cccc(C(=O)CF)c1 102.5, C-H in CN (methylamine) 92.7